## Isomers (calculated, isolated molecules, 298.15 K)

### C13H16FN3O3 (±1.3 kJ/mol)

isomer: relative enthalpy (kJ/mol)
- ON[C@@]1(OCC#Cc2ccnnc2)CCCC[C@@H](F)O1: 0
- ON[C@@]1(OCC#Cc2ccnnc2)CCCC[C@H](F)O1: 5

### C5H10N2O3 (±0.8 kJ/mol)

- O=[N+]([O-])[C@@H]1CCC[C@H](O)N1: 0
- O=[N+]([O-])[C@@H]1CCC[C@@H](O)N1: 1

### C11H10BN5O2S (±1.3 kJ/mol)

- C#Cc1ccccc1/N=C\[C@@H](N)OB(O)c1nnns1: 0
- C#Cc1ccccc1/N=C/[C@@H](N)OB(O)c1nnns1: 4

### C5H10N2O2 (±1.7 kJ/mol)

- C=CCN[C@@H](N)C(=O)O: 0
- N[C@@H](NC1CC1)C(=O)O: 22
- C=CC[C@@H](NN)C(=O)O: 78

### C5H11NO3S (±1.9 kJ/mol)

- CS(=O)(=O)[C@@]1(O)CCNC1: 0
- CCCNS(=O)(=O)CC=O: 8

### C6H14ClNSi (±0.8 kJ/mol)

- C[Si](C)(C)[C@@H]1N[C@H]1CCl: 0
- C[Si](C)(C)[C@@H]1N[C@@H]1CCl: 5

### C8H11NO2 (±2 kJ/mol)

- CCc1ccc(C(=O)OC)[nH]1: 0
- C=CCC(=C=O)CNC(C)=O: 135

### C10H17FN2O3 (±1.1 kJ/mol)

- COC(=O)NC(=O)[C@@H]1C[C@@H](F)C[C@H](CN)C1: 0
- COC(=O)NC(=O)[C@@H]1C[C@H](F)C[C@@H](CN)C1: 12
- COC(=O)NC(=O)[C@@H]1C[C@H](F)C[C@H](CN)C1: 17
- COC(=O)NC(=O)[C@@H]1C[C@@H](F)C[C@@H](CN)C1: 18